Tautomeric equilibria (computed, isolated molecules, 298.15 K, ±0.2 to 0.6 kcal/mol):

| tautomer A | tautomer B | ΔH (A to B) (kcal/mol) | ΔG (A to B) (kcal/mol) |
| --- | --- | --- | --- |
| C=C(O)NC(O)S | CC(=O)NC(O)S | -25.2 | -25.2 |
| CC(O)=NC(O)S | CC(=O)NC(O)S | -11.5 | -12.4 |
| COC(O)C(=O)S | COC(=O)C(O)S | -8.8 | -9.3 |
| COC(O)=C(O)S | COC(=O)C(O)S | -27.8 | -27.3 |
| COC(O)C(O)=S | COC(=O)C(O)S | -12.9 | -13.4 |
| N=C(O)C(O)S | NC(=O)C(O)S | -13.9 | -13.9 |
| NC(O)C(O)=S | NC(=O)C(O)S | -12.5 | -13.3 |
| NC(O)=C(O)S | NC(=O)C(O)S | -21.2 | -21.2 |
| NC(O)C(=O)S | NC(=O)C(O)S | -8.5 | -8.7 |
| O=C(S)CO | O=CC(O)S | 8.2 | 8.6 |
| OCC(O)=S | O=CC(O)S | 4.8 | 4.9 |
| OC=C(O)S | O=CC(O)S | -7.5 | -7.5 |
| C#CC(CC=C(C)O)(OC)OC | C#CC(CCC(C)=O)(OC)OC | -9.3 | -9.7 |
| C#CC(CCC(=C)O)(OC)OC | C#CC(CCC(C)=O)(OC)OC | -13.0 | -13.2 |
| C#CCCC(OC)(OC)OC(=C)O | C#CCCC(OC)(OC)OC(C)=O | -24.4 | -26.2 |